**Computed reaction thermochemistry (isolated molecules, 298.15 K, ±0.03 eV)**

reaction: type | heat of reaction (eV)
CC(C)(C)C(O)C(=O)OC[N+](=O)[O-] + chlorine, ClCl ⇌ CC(C)(C)C(O)C(=O)OC(Cl)[N+](=O)[O-] + hydrogen chloride, Cl: chlorination of a saturated carbon | -0.986
CC(C)(C)C(O)C(=O)OCc1ccccc1 + methane, C ⇌ CC(=O)OCc1ccccc1 + CC(C)(C)CO: exchange of groups with methane | 0.253
CC(C)(C)COC(=O)C(O)Br + chlorine, ClCl ⇌ CC(C)(CCl)COC(=O)C(O)Br + hydrogen chloride, Cl: chlorination of a saturated carbon | -1.224
CC(C)(C)COC(=O)C(O)C(=O)O ⇌ CC(C)(C)COC(=O)C(=O)C(=O)O + hydrogen, [H][H]: loss of hydrogen from the alcohol | 1.254
CC(C)(C)COC(=O)C(O)C(F)(F)F + chlorine, ClCl ⇌ CC(C)(CCl)COC(=O)C(O)C(F)(F)F + hydrogen chloride, Cl: chlorination of a saturated carbon | -1.245
CC(C)(C)COC(=O)C(O)C1CC1 + chlorine, ClCl ⇌ CC(C)(CCl)COC(=O)C(O)C1CC1 + hydrogen chloride, Cl: chlorination of a saturated carbon | -1.190
CC(C)(C)COC(=O)C(O)C=O + methylamine, CN ⇌ CN=CC(O)C(=O)OCC(C)(C)C + water, O: imine formation with methylamine | -0.273
CC(C)(C)COC(=O)C(O)Cl + chlorine, ClCl ⇌ CC(C)(C)C(Cl)OC(=O)C(O)Cl + hydrogen chloride, Cl: chlorination of a saturated carbon | -1.276
CC(C)(C)COC(=O)C(O)S + methane, C ⇌ isobutane, CC(C)C + CCOC(=O)C(O)S: exchange of groups with methane | 0.242
CC(C)(C)COC(=O)C(O)[N+](=O)[O-] ⇌ CC(C)(C)COC(=O)C(=O)[N+](=O)[O-] + hydrogen, [H][H]: loss of hydrogen from the alcohol | 1.278
CC(C)(C)COC(=O)C(O)c1ccccc1 + chlorine, ClCl ⇌ CC(C)(C)COC(=O)C(O)c1ccccc1Cl + hydrogen chloride, Cl: chlorination of the aromatic ring | -1.275
CC(C)C(O)C(=O)OCBr + ammonia, N ⇌ CC(C)C(O)C(=O)OCN + hydrogen bromide, Br: exchange of bromine for amino | -0.124